Calculated bond dissociation enthalpy by substituent (gas phase, 298.15 K, from a machine-learned potential, ±0.5 kcal/mol)

substituent: molecule; product; bond dissociation enthalpy (kcal/mol)
- methoxy: COc1cccc(NCSC)c1; COc1cccc([N]CSC)c1 + [H]; 87.8
- methylthio: CSCNc1cccc(SC)c1; CSC[N]c1cccc(SC)c1 + [H]; 88.0
- cyclopropyl: CSCNc1cccc(C2CC2)c1; CSC[N]c1cccc(C2CC2)c1 + [H]; 88.0
- isopropyl: CSCNc1cccc(C(C)C)c1; CSC[N]c1cccc(C(C)C)c1 + [H]; 88.1
- ethyl: CCc1cccc(NCSC)c1; CCc1cccc([N]CSC)c1 + [H]; 88.1
- tert-butyl: CSCNc1cccc(C(C)(C)C)c1; CSC[N]c1cccc(C(C)(C)C)c1 + [H]; 88.2
- phenyl: CSCNc1cccc(-c2ccccc2)c1; CSC[N]c1cccc(-c2ccccc2)c1 + [H]; 88.4
- dimethylamino: CSCNc1cccc(N(C)C)c1; CSC[N]c1cccc(N(C)C)c1 + [H]; 88.4
- methyl: CSCNc1cccc(C)c1; CSC[N]c1cccc(C)c1 + [H]; 88.5
- aminomethyl: CSCNc1cccc(CN)c1; CSC[N]c1cccc(CN)c1 + [H]; 88.5
- amino: CSCNc1cccc(N)c1; CSC[N]c1cccc(N)c1 + [H]; 88.5
- vinyl: C=Cc1cccc(NCSC)c1; C=Cc1cccc([N]CSC)c1 + [H]; 88.6
- hydroxy: CSCNc1cccc(O)c1; CSC[N]c1cccc(O)c1 + [H]; 88.6
- H: CSCNc1ccccc1; CSC[N]c1ccccc1 + [H]; 88.6
- mercapto: CSCNc1cccc(S)c1; CSC[N]c1cccc(S)c1 + [H]; 88.7
- chloro: CSCNc1cccc(Cl)c1; CSC[N]c1cccc(Cl)c1 + [H]; 89.1
- acetamido: CSCNc1cccc(NC(C)=O)c1; CSC[N]c1cccc(NC(C)=O)c1 + [H]; 89.1
- carbamoyl: CSCNc1cccc(C(N)=O)c1; CSC[N]c1cccc(C(N)=O)c1 + [H]; 89.2
- fluoro: CSCNc1cccc(F)c1; CSC[N]c1cccc(F)c1 + [H]; 89.2
- benzyl: CSCNc1cccc(Cc2ccccc2)c1; CSC[N]c1cccc(Cc2ccccc2)c1 + [H]; 89.2
- ethynyl: C#Cc1cccc(NCSC)c1; C#Cc1cccc([N]CSC)c1 + [H]; 89.3
- methoxycarbonyl: COC(=O)c1cccc(NCSC)c1; COC(=O)c1cccc([N]CSC)c1 + [H]; 89.3
- hydroxymethyl: CSCNc1cccc(CO)c1; CSC[N]c1cccc(CO)c1 + [H]; 89.3
- bromo: CSCNc1cccc(Br)c1; CSC[N]c1cccc(Br)c1 + [H]; 89.4
- acetyl: CSCNc1cccc(C(C)=O)c1; CSC[N]c1cccc(C(C)=O)c1 + [H]; 89.4
- trifluoromethyl: CSCNc1cccc(C(F)(F)F)c1; CSC[N]c1cccc(C(F)(F)F)c1 + [H]; 89.6
- acetoxy: CSCNc1cccc(OC(C)=O)c1; CSC[N]c1cccc(OC(C)=O)c1 + [H]; 89.6
- carboxy: CSCNc1cccc(C(=O)O)c1; CSC[N]c1cccc(C(=O)O)c1 + [H]; 89.8
- formyl: CSCNc1cccc(C=O)c1; CSC[N]c1cccc(C=O)c1 + [H]; 89.8
- methylsulfonyl: CSCNc1cccc(S(C)(=O)=O)c1; CSC[N]c1cccc(S(C)(=O)=O)c1 + [H]; 90.3
- cyano: CSCNc1cccc(C#N)c1; CSC[N]c1cccc(C#N)c1 + [H]; 90.4
- nitro: CSCNc1cccc([N+](=O)[O-])c1; CSC[N]c1cccc([N+](=O)[O-])c1 + [H]; 90.5

- H: COC(=O)c1ccncn1; COC(=O)c1[c]cncn1 + [H]; 116.0
- isopropyl: COC(=O)c1ccnc(C(C)C)n1; COC(=O)c1[c]cnc(C(C)C)n1 + [H]; 116.2
- carbamoyl: COC(=O)c1ccnc(C(N)=O)n1; COC(=O)c1[c]cnc(C(N)=O)n1 + [H]; 116.3
- acetyl: COC(=O)c1ccnc(C(C)=O)n1; COC(=O)c1[c]cnc(C(C)=O)n1 + [H]; 116.3
- tert-butyl: COC(=O)c1ccnc(C(C)(C)C)n1; COC(=O)c1[c]cnc(C(C)(C)C)n1 + [H]; 116.3
- benzyl: COC(=O)c1ccnc(Cc2ccccc2)n1; COC(=O)c1[c]cnc(Cc2ccccc2)n1 + [H]; 116.3
- ethyl: CCc1nccc(C(=O)OC)n1; CCc1nc[c]c(C(=O)OC)n1 + [H]; 116.3
- aminomethyl: COC(=O)c1ccnc(CN)n1; COC(=O)c1[c]cnc(CN)n1 + [H]; 116.3
- methyl: COC(=O)c1ccnc(C)n1; COC(=O)c1[c]cnc(C)n1 + [H]; 116.4
- vinyl: C=Cc1nccc(C(=O)OC)n1; C=Cc1nc[c]c(C(=O)OC)n1 + [H]; 116.4
- methoxycarbonyl: COC(=O)c1ccnc(C(=O)OC)n1; COC(=O)c1[c]cnc(C(=O)OC)n1 + [H]; 116.5
- phenyl: COC(=O)c1ccnc(-c2ccccc2)n1; COC(=O)c1[c]cnc(-c2ccccc2)n1 + [H]; 116.5
- methylsulfonyl: COC(=O)c1ccnc(S(C)(=O)=O)n1; COC(=O)c1[c]cnc(S(C)(=O)=O)n1 + [H]; 116.6
- formyl: COC(=O)c1ccnc(C=O)n1; COC(=O)c1[c]cnc(C=O)n1 + [H]; 116.6
- ethynyl: C#Cc1nccc(C(=O)OC)n1; C#Cc1nc[c]c(C(=O)OC)n1 + [H]; 116.6
- cyclopropyl: COC(=O)c1ccnc(C2CC2)n1; COC(=O)c1[c]cnc(C2CC2)n1 + [H]; 116.6
- methylthio: COC(=O)c1ccnc(SC)n1; COC(=O)c1[c]cnc(SC)n1 + [H]; 116.6
- hydroxymethyl: COC(=O)c1ccnc(CO)n1; COC(=O)c1[c]cnc(CO)n1 + [H]; 116.8
- carboxy: COC(=O)c1ccnc(C(=O)O)n1; COC(=O)c1[c]cnc(C(=O)O)n1 + [H]; 116.8
- trifluoromethyl: COC(=O)c1ccnc(C(F)(F)F)n1; COC(=O)c1[c]cnc(C(F)(F)F)n1 + [H]; 116.9
- mercapto: COC(=O)c1ccnc(S)n1; COC(=O)c1[c]cnc(S)n1 + [H]; 116.9
- cyano: COC(=O)c1ccnc(C#N)n1; COC(=O)c1[c]cnc(C#N)n1 + [H]; 117.0
- bromo: COC(=O)c1ccnc(Br)n1; COC(=O)c1[c]cnc(Br)n1 + [H]; 117.0
- dimethylamino: COC(=O)c1ccnc(N(C)C)n1; COC(=O)c1[c]cnc(N(C)C)n1 + [H]; 117.2
- nitro: COC(=O)c1ccnc([N+](=O)[O-])n1; COC(=O)c1[c]cnc([N+](=O)[O-])n1 + [H]; 117.3
- chloro: COC(=O)c1ccnc(Cl)n1; COC(=O)c1[c]cnc(Cl)n1 + [H]; 117.3
- methoxy: COC(=O)c1ccnc(OC)n1; COC(=O)c1[c]cnc(OC)n1 + [H]; 117.3
- acetoxy: COC(=O)c1ccnc(OC(C)=O)n1; COC(=O)c1[c]cnc(OC(C)=O)n1 + [H]; 117.3
- amino: COC(=O)c1ccnc(N)n1; COC(=O)c1[c]cnc(N)n1 + [H]; 117.3
- acetamido: COC(=O)c1ccnc(NC(C)=O)n1; COC(=O)c1[c]cnc(NC(C)=O)n1 + [H]; 117.3
- hydroxy: COC(=O)c1ccnc(O)n1; COC(=O)c1[c]cnc(O)n1 + [H]; 117.5
- fluoro: COC(=O)c1ccnc(F)n1; COC(=O)c1[c]cnc(F)n1 + [H]; 117.9